Computed electron affinities of radicals (isolated molecules, 298.15 K, ±2 kJ/mol)

radical	anion	electron affinity (kJ/mol)
N#Cc1ccccc1C([O])=O	N#Cc1ccccc1C(=O)[O-]	386